Bond lengths and angles, computed (gas phase, atoms numbered as in the SMILES, hydrogens last):

CC(C)CN=C=O

bond: length (Å)
- C1-C2: 1.521
- C2-C3: 1.523
- C2-C4: 1.520
- C4-N5: 1.449
- N5=C6: 1.201
- C6=O7: 1.172

angle: value (degrees)
- C1-C2-C3: 111.3
- C1-C2-C4: 111.1
- C3-C2-C4: 109.1
- C2-C4-N5: 111.0
- C4-N5-C6: 136.2
- N5-C6-O7: 173.4

CCN=C=O

bond: length (Å)
- C1-C2: 1.514
- C2-N3: 1.450
- N3=C4: 1.202
- C4=O5: 1.172

angle: value (degrees)
- C1-C2-N3: 110.0
- C2-N3-C4: 136.3
- N3-C4-O5: 173.3

CS(=O)(=O)CN=C=O

bond: length (Å)
- C1-S2: 1.763
- S2=O3: 1.431
- S2=O4: 1.433
- S2-C5: 1.794
- C5-N6: 1.428
- N6=C7: 1.215
- C7=O8: 1.162

angle: value (degrees)
- C1-S2-O3: 109.1
- C1-S2-O4: 108.2
- C1-S2-C5: 103.9
- O3-S2-O4: 121.1
- O3-S2-C5: 106.5
- O4-S2-C5: 106.8
- S2-C5-N6: 112.3
- C5-N6-C7: 130.4
- N6-C7-O8: 171.5

C[S@](=O)CN=C=O

bond: length (Å)
- C1-S2: 1.794
- S2=O3: 1.483
- S2-C4: 1.831
- C4-N5: 1.424
- N5=C6: 1.220
- C6=O7: 1.163

angle: value (degrees)
- C1-S2-O3: 106.6
- C1-S2-C4: 96.7
- O3-S2-C4: 103.8
- S2-C4-N5: 110.7
- C4-N5-C6: 129.7
- N5-C6-O7: 168.9